## Calculated tautomers (isolated molecules, 298.15 K, ±0.5 kcal/mol)

{"tautomer_a": "[O-][N+](O)=C1COCO1", "tautomer_b": "O=[N+]([O-])C1COCO1", "delta_h_a_to_b_kcal_per_mol": -16.2, "delta_g_a_to_b_kcal_per_mol": -16.0}
{"tautomer_a": "CS(=O)CC(=O)CC(=O)B(O)O", "tautomer_b": "CS(=O)CC(=O)C=C(O)B(O)O", "delta_h_a_to_b_kcal_per_mol": -6.3, "delta_g_a_to_b_kcal_per_mol": -6.4}
{"tautomer_a": "CS(=O)CC(O)=CC(=O)B(O)O", "tautomer_b": "CS(=O)CC(=O)C=C(O)B(O)O", "delta_h_a_to_b_kcal_per_mol": -2.8, "delta_g_a_to_b_kcal_per_mol": -2.8}
{"tautomer_a": "CS(=O)C=C(O)CC(=O)B(O)O", "tautomer_b": "CS(=O)CC(=O)C=C(O)B(O)O", "delta_h_a_to_b_kcal_per_mol": -17.3, "delta_g_a_to_b_kcal_per_mol": -16.5}
{"tautomer_a": "CS(=O)C=C(O)C=C(O)B(O)O", "tautomer_b": "CS(=O)CC(=O)C=C(O)B(O)O", "delta_h_a_to_b_kcal_per_mol": -13.7, "delta_g_a_to_b_kcal_per_mol": -13.3}
{"tautomer_a": "CC=C(O)c1cccc(Br)c1", "tautomer_b": "CCC(=O)c1cccc(Br)c1", "delta_h_a_to_b_kcal_per_mol": -10.8, "delta_g_a_to_b_kcal_per_mol": -10.3}
{"tautomer_a": "C=C(O)OC1C=C(O)N(C(F)(F)F)C1", "tautomer_b": "CC(=O)OC1CC(=O)N(C(F)(F)F)C1", "delta_h_a_to_b_kcal_per_mol": -46.9, "delta_g_a_to_b_kcal_per_mol": -47.7}
{"tautomer_a": "CC(=O)OC1C=C(O)N(C(F)(F)F)C1", "tautomer_b": "CC(=O)OC1CC(=O)N(C(F)(F)F)C1", "delta_h_a_to_b_kcal_per_mol": -20.8, "delta_g_a_to_b_kcal_per_mol": -20.8}
{"tautomer_a": "C=C(O)OC1CC(=O)N(C(F)(F)F)C1", "tautomer_b": "CC(=O)OC1CC(=O)N(C(F)(F)F)C1", "delta_h_a_to_b_kcal_per_mol": -26.5, "delta_g_a_to_b_kcal_per_mol": -27.1}
{"tautomer_a": "C=C(O)Oc1ccc(OP(=O)(OC)OC)cc1", "tautomer_b": "COP(=O)(OC)Oc1ccc(OC(C)=O)cc1", "delta_h_a_to_b_kcal_per_mol": -24.9, "delta_g_a_to_b_kcal_per_mol": -25.6}
{"tautomer_a": "Cc1cccc(C(O)=NCC2CC2)c1", "tautomer_b": "Cc1cccc(C(=O)NCC2CC2)c1", "delta_h_a_to_b_kcal_per_mol": -13.7, "delta_g_a_to_b_kcal_per_mol": -13.8}